Computed bonds broken and formed (gas phase, 298.15 K, bond dissociation enthalpies in kJ/mol, machine-learned potential, ±2 kJ/mol):

NCC(CCF)[N+](=O)[O-] + hydrogen chloride (Cl) -> NCC(Cl)(CCF)[N+](=O)[O-] + hydrogen ([H][H]); broken C-H in NCC(CCF)[N+](=O)[O-] 394, Cl-H in hydrogen chloride (Cl) 431; formed C-Cl in NCC(Cl)(CCF)[N+](=O)[O-] 316, H-H in hydrogen ([H][H]) 435; ΔH 825 - 751 = 74 kJ/mol